## Acidities of C#CCC(N)(O)CCl, calculated (gas phase, 298.15 K, machine-learned potential, ±1.9 kJ/mol)

| ion formed | atom | deprotonation enthalpy (kJ/mol) |
| --- | --- | --- |
| C#CCC(N)([O-])CCl | O | 1493.1 |
| [C-]#CCC(N)(O)CCl | C | 1526.3 |
| C#CCC([NH-])(O)CCl | N | 1557.6 |